Conformers of C=C(/C=C\c1ccc(Cl)cc1)CC(C)=O, computed (gas phase, atoms numbered as in the SMILES, hydrogens last, from a machine-learned potential, ±0.1 kcal/mol):

| conformer | shape | energy above the lowest (kcal/mol) |
| --- | --- | --- |
| 1 | C1-C2-C3-C4 -174°; C3-C4-C5-C6 -119°; C1-C2-C12-C13 -117°; C2-C12-C13-C14 -166° | 0.00 |
| 2 | C1-C2-C3-C4 -178°; C3-C4-C5-C6 -121°; C1-C2-C12-C13 -118°; C2-C12-C13-C14 29° | 1.58 |
| 3 | C1-C2-C3-C4 161°; C3-C4-C5-C6 -51°; C1-C2-C12-C13 120°; C2-C12-C13-C14 -45° | 1.62 |
| 4 | C1-C2-C3-C4 -159°; C3-C4-C5-C6 -140°; C1-C2-C12-C13 -42°; C2-C12-C13-C14 -79° | 1.77 |
| 5 | C1-C2-C3-C4 -43°; C3-C4-C5-C6 -51°; C1-C2-C12-C13 113°; C2-C12-C13-C14 -84° | 1.98 |